Calculated conformers (isolated molecules, atoms numbered as in the SMILES, hydrogens last, ±0.4 kJ/mol)

O=C(Nc1cnccc1C(=O)O)OB(O)c1nnn[nH]1:

conformer	shape	energy above the lowest (kJ/mol)
1	O1-C2-N3-C4 -178°; C2-N3-C4-C5 -15°; C8-C9-C10-O11 -174°; C9-C10-O12-H25 -179°; O1-C2-O13-B14 1°; hydrogen bond N3-H···O11 1.83 Å; hydrogen bond O15-H···O1 1.85 Å	0.00
2	O1-C2-N3-C4 -4°; C2-N3-C4-C5 -131°; C8-C9-C10-O11 32°; C9-C10-O12-H25 178°; O1-C2-O13-B14 -1°; hydrogen bond O15-H···O1 1.87 Å	12.39
3	O1-C2-N3-C4 172°; C2-N3-C4-C5 46°; C8-C9-C10-O11 169°; C9-C10-O12-H25 179°; O1-C2-O13-B14 -4°; hydrogen bond N3-H···O11 1.97 Å	21.50
4	O1-C2-N3-C4 -14°; C2-N3-C4-C5 135°; C8-C9-C10-O11 -35°; C9-C10-O12-H25 159°; O1-C2-O13-B14 25°; hydrogen bond O12-H···N17 1.86 Å	21.79
5	O1-C2-N3-C4 -3°; C2-N3-C4-C5 -135°; C8-C9-C10-O11 -141°; C9-C10-O12-H25 -178°; O1-C2-O13-B14 -27°; hydrogen bond N20-H···O11 1.88 Å	23.43

FC(F)(F)CBBr:

conformer	shape	energy above the lowest (kJ/mol)
1	F1-C2-C5-B6 -60°; C2-C5-B6-Br7 -179°	0.00
2	F1-C2-C5-B6 60°; C2-C5-B6-Br7 1°	3.89
3	F1-C2-C5-B6 67°; C2-C5-B6-Br7 -69°	10.23

COc1ccc(/C=C/[C@H]2C[C@H]2C(F)F)cc1:

conformer	shape	energy above the lowest (kJ/mol)
1	C1-O2-C3-C4 0°; C5-C6-C7-C8 -170°; C7-C8-C9-C10 26°; C10-C11-C12-F13 156°	0.00
2	C1-O2-C3-C4 1°; C5-C6-C7-C8 -173°; C7-C8-C9-C10 152°; C10-C11-C12-F13 19°	1.78
3	C1-O2-C3-C4 0°; C5-C6-C7-C8 10°; C7-C8-C9-C10 151°; C10-C11-C12-F13 157°	2.64
4	C1-O2-C3-C4 -179°; C5-C6-C7-C8 -1°; C7-C8-C9-C10 -119°; C10-C11-C12-F13 -82°	4.90
5	C1-O2-C3-C4 -179°; C5-C6-C7-C8 -164°; C7-C8-C9-C10 -120°; C10-C11-C12-F13 162°	6.05

COc1ccc(/C=C\[C@H]2C[C@H]2C(F)F)cc1:

conformer	shape	energy above the lowest (kJ/mol)
1	C1-O2-C3-C4 0°; C5-C6-C7-C8 37°; C7-C8-C9-C10 173°; C10-C11-C12-F13 158°	0.00
2	C1-O2-C3-C4 179°; C5-C6-C7-C8 36°; C7-C8-C9-C10 172°; C10-C11-C12-F13 157°	0.40
3	C1-O2-C3-C4 1°; C5-C6-C7-C8 -147°; C7-C8-C9-C10 44°; C10-C11-C12-F13 154°	3.02
4	C1-O2-C3-C4 -180°; C5-C6-C7-C8 -147°; C7-C8-C9-C10 45°; C10-C11-C12-F13 -87°	3.18
5	C1-O2-C3-C4 0°; C5-C6-C7-C8 -149°; C7-C8-C9-C10 170°; C10-C11-C12-F13 -98°	3.75

C=C[C@H](Cl)CCSC:

conformer	shape	energy above the lowest (kJ/mol)
1	C1-C2-C3-Cl4 -119°; C2-C3-C5-C6 -176°; C3-C5-C6-S7 62°; C5-C6-S7-C8 70°	0.00
2	C1-C2-C3-Cl4 -119°; C2-C3-C5-C6 -177°; C3-C5-C6-S7 61°; C5-C6-S7-C8 -101°	1.91
3	C1-C2-C3-Cl4 -118°; C2-C3-C5-C6 -176°; C3-C5-C6-S7 178°; C5-C6-S7-C8 72°	3.15
4	C1-C2-C3-Cl4 -119°; C2-C3-C5-C6 -178°; C3-C5-C6-S7 177°; C5-C6-S7-C8 -72°	3.45
5	C1-C2-C3-Cl4 -118°; C2-C3-C5-C6 -65°; C3-C5-C6-S7 -179°; C5-C6-S7-C8 71°	3.97

O/C(=C\c1ccnc(Br)c1)c1ccsc1:

conformer	shape	energy above the lowest (kJ/mol)
1	H16-O1-C2-C3 9°; C2-C3-C4-C5 37°; O1-C2-C11-C12 -172°	0.00
2	H16-O1-C2-C3 -164°; C2-C3-C4-C5 176°; O1-C2-C11-C12 -154°	2.07
3	H16-O1-C2-C3 168°; C2-C3-C4-C5 2°; O1-C2-C11-C12 -37°	3.92
4	H16-O1-C2-C3 -169°; C2-C3-C4-C5 -180°; O1-C2-C11-C12 38°	4.07